Bond dissociation enthalpy by substituent, computed (isolated molecules, 298.15 K, ±2 kJ/mol)

substituent      molecule                     product                              bond dissociation enthalpy (kJ/mol)
isopropyl        CC(C)c1c[nH]c2ccccc12        CC(C)c1c[nH]c2[c]cccc12 + [H]        474
tert-butyl       CC(C)(C)c1c[nH]c2ccccc12     CC(C)(C)c1c[nH]c2[c]cccc12 + [H]     474
methyl           Cc1c[nH]c2ccccc12            Cc1c[nH]c2[c]cccc12 + [H]            474
benzyl           c1ccc(Cc2c[nH]c3ccccc23)cc1  [c]1cccc2c(Cc3ccccc3)c[nH]c12 + [H]  474
amino            Nc1c[nH]c2ccccc12            Nc1c[nH]c2[c]cccc12 + [H]            474
H                indole, c1ccc2[nH]ccc2c1     [c]1cccc2cc[nH]c12 + [H]             474
hydroxymethyl    OCc1c[nH]c2ccccc12           OCc1c[nH]c2[c]cccc12 + [H]           474
methoxy          COc1c[nH]c2ccccc12           COc1c[nH]c2[c]cccc12 + [H]           475
acetyl           CC(=O)c1c[nH]c2ccccc12       CC(=O)c1c[nH]c2[c]cccc12 + [H]       475
carbamoyl        NC(=O)c1c[nH]c2ccccc12       NC(=O)c1c[nH]c2[c]cccc12 + [H]       475
carboxy          O=C(O)c1c[nH]c2ccccc12       O=C(O)c1c[nH]c2[c]cccc12 + [H]       476
trifluoromethyl  FC(F)(F)c1c[nH]c2ccccc12     FC(F)(F)c1c[nH]c2[c]cccc12 + [H]     476

substituent      molecule          product                    bond dissociation enthalpy (kJ/mol)
formyl           CC(CBr)CC=O       CC([CH]C=O)CBr + [H]       385
methylthio       CSCC(C)CBr        CS[CH]C(C)CBr + [H]        388
amino            CC(CN)CBr         CC([CH]N)CBr + [H]         388
acetyl           CC(=O)CC(C)CBr    CC(=O)[CH]C(C)CBr + [H]    390
mercapto         CC(CS)CBr         CC([CH]S)CBr + [H]         395
acetamido        CC(=O)NCC(C)CBr   CC(=O)N[CH]C(C)CBr + [H]   396
methoxy          COCC(C)CBr        CO[CH]C(C)CBr + [H]        399
hydroxy          CC(CO)CBr         CC([CH]O)CBr + [H]         400
acetoxy          CC(=O)OCC(C)CBr   CC(=O)O[CH]C(C)CBr + [H]   413
hydroxymethyl    CC(CBr)CCO        CC([CH]CO)CBr + [H]        416
H                CC(C)CBr          [CH2]C(C)CBr + [H]         426
trifluoromethyl  CC(CBr)CC(F)(F)F  CC([CH]C(F)(F)F)CBr + [H]  428